## Car of single atoms of Si, Si26, calculated

Start (Å):
Si -7.61 0.02 -0.01
Si -5.30 -0.08 -0.02
Si -3.12 -0.09 -0.03
Si -0.97 0.09 -0.01
Si 1.34 0.00 -0.06
Si 3.53 -0.08 0.03
Si 5.82 -0.04 -0.02
Si 7.53 0.45 -0.02
Si 7.57 2.74 0.05
Si 5.63 3.01 -0.04
Si 3.68 3.34 -0.05
Si 2.67 5.35 -0.01
Si 0.82 5.91 -0.05
Si -1.35 6.01 0.06
Si -3.19 5.63 0.03
Si -4.22 3.57 0.03
Si -6.12 3.00 0.05
Si -7.53 2.20 -0.10
Si -2.44 -2.26 -0.06
Si -6.57 -2.27 0.00
Si -5.66 -4.13 0.01
Si -3.47 -4.10 0.05
Si 6.59 -2.20 0.06
Si 2.34 -2.30 0.04
Si 3.46 -4.12 -0.01
Si 5.64 -4.13 -0.13

Relaxed: Si26
Energy released: 33.5 eV, ±2%

---

## Spiral of single atoms of Mg, Mg29

Start (Å):
Mg -0.53 1.36 -0.02
Mg -2.20 -0.15 0.07
Mg -1.69 -2.09 -0.06
Mg 0.20 -3.22 0.04
Mg 2.28 -2.78 0.09
Mg 3.72 -1.24 0.05
Mg 4.23 0.89 0.04
Mg 3.54 2.88 0.10
Mg 2.07 4.54 -0.00
Mg 0.01 5.19 0.04
Mg -2.12 4.96 0.01
Mg -4.07 4.05 -0.07
Mg -5.40 2.45 0.10
Mg -6.25 0.40 0.02
Mg -6.18 -1.68 0.00
Mg -5.66 -3.84 -0.05
Mg -4.14 -5.54 0.11
Mg -2.32 -6.60 0.01
Mg -0.26 -7.22 0.07
Mg 1.84 -7.30 -0.02
Mg 3.96 -6.51 -0.02
Mg 5.66 -5.40 -0.08
Mg 7.24 -3.80 0.02
Mg 8.08 -1.77 0.12
Mg 8.41 0.36 0.02
Mg 8.22 2.42 0.11
Mg 7.43 4.54 -0.00
Mg 6.29 6.37 0.06
Mg 4.69 7.92 0.05

Relaxed: Mg29
Energy released: 5261 kJ/mol, ±2%

Heated to 2200 K, 1.5 ps at each temperature: Mg20 and 9 Mg

---

## Spring of single atoms of Mg, Mg25

Start (Å):
Mg (2.86, 0.10, 0.02); Mg (2.19, 1.64, 0.37); Mg (0.79, 2.59, 0.80); Mg (-1.08, 2.56, 1.11); Mg (-2.42, 1.48, 1.48); Mg (-2.79, -0.16, 1.84); Mg (-2.16, -1.87, 2.25); Mg (-0.55, -2.93, 2.59); Mg (1.26, -2.46, 2.97); Mg (2.54, -1.26, 3.43); Mg (2.68, 0.56, 3.84); Mg (1.79, 1.98, 4.15); Mg (0.27, 2.76, 4.44); Mg (-1.37, 2.34, 4.92); Mg (-2.57, 1.08, 5.21); Mg (-2.72, -0.60, 5.57); Mg (-1.69, -2.18, 5.90); Mg (-0.07, -2.74, 6.55); Mg (1.69, -2.33, 6.68); Mg (2.59, -0.70, 7.20); Mg (2.62, 0.94, 7.51); Mg (1.55, 2.37, 7.91); Mg (-0.20, 2.78, 8.31); Mg (-1.75, 2.14, 8.57); Mg (-2.79, 0.46, 8.91)

Relaxed: Mg25
Energy released: 10142 kJ/mol, ±2%

Heated to 2200 K, 1.5 ps at each temperature: Mg23 and 2 Mg

---

## Spring of single atoms of N, N24

Start (Å):
N 1.78 1.40 0.27
N 0.56 2.15 0.63
N -0.90 2.09 0.89
N -1.95 1.35 1.27
N -2.25 -0.19 1.52
N -1.64 -1.60 1.90
N -0.44 -2.42 2.15
N 1.15 -1.90 2.45
N 1.85 -0.98 2.71
N 2.32 0.51 3.16
N 1.58 1.59 3.41
N 0.17 2.37 3.73
N -1.21 1.85 3.93
N -2.15 0.90 4.33
N -2.17 -0.60 4.68
N -1.31 -1.82 4.89
N 0.00 -2.14 5.25
N 1.36 -1.79 5.37
N 2.19 -0.63 5.82
N 2.14 0.79 6.21
N 1.28 2.01 6.36
N -0.27 2.19 6.70
N -1.41 1.67 7.04
N -2.26 0.54 7.26

Relaxed: 2 N6 and 6 N2
Energy released: 4475 kJ/mol, ±2%

Heated to 2200 K, 1.5 ps at each temperature: 12 N2